## Isomers (calculated, gas phase, 298.15 K)

### C12H14N2O3 (±3 kJ/mol)

| isomer | enthalpy above the lowest of these (kJ/mol) |
| --- | --- |
| CN(C)[C@H](C=O)/C=C/c1ccc([N+](=O)[O-])cc1 | 443.3 |
| CC(=O)NCOC(=O)/C=C/c1ccc(N)cc1 | 0.0 |

### C6H6ClF3O2 (±0.9 kJ/mol)

| isomer | enthalpy above the lowest of these (kJ/mol) |
| --- | --- |
| O=C1[C@H](OC(F)(F)F)CC[C@H]1Cl | 0.2 |
| O=C1[C@H](Cl)CC[C@@H]1OC(F)(F)F | 0.0 |

### C6H6O2S (±0.8 kJ/mol)

| isomer | enthalpy above the lowest of these (kJ/mol) |
| --- | --- |
| C#CCOC(=O)/C=C/S | 6.4 |
| C#CCOC(=O)/C=C\S | 0.0 |

### C7H11F2NO3S2 (±1 kJ/mol)

| isomer | enthalpy above the lowest of these (kJ/mol) |
| --- | --- |
| CC[C@H]1S[C@@]2(S(N)(=O)=O)O[C@H]2[C@H]1C(F)F | 0.7 |
| CC[C@H]1S[C@]2(S(N)(=O)=O)O[C@@H]2[C@H]1C(F)F | 0.0 |

### C7H10F2O2S (±0.9 kJ/mol)

| isomer | enthalpy above the lowest of these (kJ/mol) |
| --- | --- |
| CS(=O)(=O)[C@H]1[C@H]2CC[C@@]12C(F)F | 7.5 |
| CS(=O)(=O)[C@H]1[C@@H]2CC[C@@]21C(F)F | 0.0 |

### C11H8N2O2 (±1 kJ/mol)

| isomer | enthalpy above the lowest of these (kJ/mol) |
| --- | --- |
| N#C[C@H]1C(=O)NC(=O)[C@H]1c1ccccc1 | 5.3 |
| N#C[C@H]1C(=O)NC(=O)[C@@H]1c1ccccc1 | 0.0 |

### C10H23NSi (±0.9 kJ/mol)

| isomer | enthalpy above the lowest of these (kJ/mol) |
| --- | --- |
| CC(C)[C@H]1NCC[C@H]1[Si](C)(C)C | 11.7 |
| CC(C)[C@H]1NCC[C@@H]1[Si](C)(C)C | 0.0 |

### C4H9N3O4S (±2 kJ/mol)

| isomer | enthalpy above the lowest of these (kJ/mol) |
| --- | --- |
| C[C@]1(S)ON[C@](O)([N+](=O)[O-])[C@H]1N | 489.4 |
| CC(=O)NNC(=O)NS(C)(=O)=O | 77.6 |
| NC(=O)CNS(=O)(=O)CC(N)=O | 0.0 |